# Conformers (computed, isolated molecules, atoms numbered as in the SMILES, hydrogens last, from a machine-learned potential, ±0.1 kcal/mol)

## CNc1c(C(C)(C)CC#N)ccc(NC(C)C)c1C(C)=O

conformer: shape | ΔE (kcal/mol)
- 1: C1-N2-C3-C4 111°; C3-C4-C5-C6 60°; C4-C5-C8-C9 -55°; C12-C13-N14-C15 -1°; C13-N14-C15-C16 79°; hydrogen bond N14-H···O21 1.88 Å | 0.00
- 2: C1-N2-C3-C4 113°; C3-C4-C5-C6 173°; C4-C5-C8-C9 54°; C12-C13-N14-C15 15°; C13-N14-C15-C16 69°; hydrogen bond N14-H···O21 1.85 Å | 0.02
- 3: C1-N2-C3-C4 109°; C3-C4-C5-C6 177°; C4-C5-C8-C9 179°; C12-C13-N14-C15 -1°; C13-N14-C15-C16 -160°; hydrogen bond N14-H···O21 1.88 Å | 0.61
- 4: C1-N2-C3-C4 -100°; C3-C4-C5-C6 62°; C4-C5-C8-C9 -179°; C12-C13-N14-C15 -117°; C13-N14-C15-C16 59°; hydrogen bond N2-H···O21 2.09 Å | 0.74
- 5: C1-N2-C3-C4 115°; C3-C4-C5-C6 59°; C4-C5-C8-C9 -178°; C12-C13-N14-C15 1°; C13-N14-C15-C16 77°; hydrogen bond N14-H···O21 1.88 Å | 0.77

## CSCOC(=N)CF

- 1: C1-S2-C3-O4 -70°; S2-C3-O4-C5 -179°; C3-O4-C5-N6 1°; O4-C5-C7-F8 -180° | 0.00
- 2: C1-S2-C3-O4 -178°; S2-C3-O4-C5 -178°; C3-O4-C5-N6 -1°; O4-C5-C7-F8 180° | 2.99
- 3: C1-S2-C3-O4 69°; S2-C3-O4-C5 -176°; C3-O4-C5-N6 -5°; O4-C5-C7-F8 -57° | 3.32

16
CSCOC(=N)CF conformer 1, 0.00 kcal/mol
C -1.31 -1.52 -2.09
S -1.44 -2.15 -0.41
C -1.10 -0.64 0.48
O 0.28 -0.29 0.31
C 0.65 0.83 0.96
N -0.14 1.52 1.66
C 2.11 1.09 0.69
F 2.51 2.23 1.35
H -0.30 -1.17 -2.29
H -1.54 -2.35 -2.76
H -2.03 -0.72 -2.26
H -1.72 0.18 0.12
H -1.32 -0.81 1.53
H 0.36 2.32 2.04
H 2.71 0.25 1.05
H 2.28 1.22 -0.38

16
CSCOC(=N)CF conformer 2, 2.99 kcal/mol
C 0.96 -2.50 2.08
S 0.99 -0.70 1.98
C 0.16 -0.58 0.39
O 0.12 0.81 0.08
C -0.50 1.11 -1.07
N -1.00 0.24 -1.83
C -0.49 2.61 -1.26
F -1.11 2.93 -2.44
H 1.50 -2.94 1.25
H 1.46 -2.77 3.01
H -0.06 -2.87 2.11
H 0.72 -1.12 -0.38
H -0.85 -0.98 0.44
H -1.42 0.70 -2.64
H -1.01 3.09 -0.43
H 0.54 2.97 -1.29

16
CSCOC(=N)CF conformer 3, 3.32 kcal/mol
C 0.52 0.63 -2.70
S -0.49 -0.83 -2.43
C -0.03 -1.18 -0.76
O -0.54 -0.16 0.11
C -0.18 -0.26 1.39
N 0.49 -1.24 1.83
C -0.72 0.90 2.18
F -0.28 2.09 1.64
H 1.57 0.40 -2.58
H 0.34 0.96 -3.73
H 0.23 1.43 -2.02
H -0.45 -2.14 -0.48
H 1.06 -1.22 -0.64
H 0.67 -1.13 2.82
H -1.81 0.90 2.15
H -0.38 0.84 3.21

## C[C@@H]1CCC[C@@H](NN)CC1

- 1: C5-C6-N7-N8 -169°; C6-N7-N8-H23 31° | 0.00
- 2: C5-C6-N7-N8 -63°; C6-N7-N8-H23 32° | 0.82
- 3: C5-C6-N7-N8 -71°; C6-N7-N8-H23 -85° | 1.08
- 4: C5-C6-N7-N8 -170°; C6-N7-N8-H23 -31° | 1.31
- 5: C5-C6-N7-N8 66°; C6-N7-N8-H23 33° | 2.25

## C[C@@H]1CCC[C@H](NN)CC1

- 1: C5-C6-N7-N8 161°; C6-N7-N8-H23 88° | 0.00
- 2: C5-C6-N7-N8 73°; C6-N7-N8-H23 -89° | 0.29
- 3: C5-C6-N7-N8 67°; C6-N7-N8-H23 -87° | 0.46
- 4: C5-C6-N7-N8 71°; C6-N7-N8-H23 86° | 1.00
- 5: C5-C6-N7-N8 -53°; C6-N7-N8-H23 30° | 1.66

## C=C/C=C(\CC(C)=O)C(=O)F

- 1: C1-C2-C3-C4 -179°; C3-C4-C5-C6 -108°; C4-C5-C6-C7 -151°; C3-C4-C9-O10 179° | 0.00
- 2: C1-C2-C3-C4 -178°; C3-C4-C5-C6 -93°; C4-C5-C6-C7 -124°; C3-C4-C9-O10 172° | 0.10
- 3: C1-C2-C3-C4 -180°; C3-C4-C5-C6 -77°; C4-C5-C6-C7 -66°; C3-C4-C9-O10 -5° | 1.12
- 4: C1-C2-C3-C4 179°; C3-C4-C5-C6 78°; C4-C5-C6-C7 73°; C3-C4-C9-O10 3° | 1.14
- 5: C1-C2-C3-C4 -179°; C3-C4-C5-C6 -112°; C4-C5-C6-C7 -169°; C3-C4-C9-O10 5° | 1.16

## N#CC[C@@](O)([SiH3])C#N

- 1: C2-C3-C4-O5 56°; C3-C4-O5-H11 -63° | 0.00
- 2: C2-C3-C4-O5 -61°; C3-C4-O5-H11 -67° | 1.37
- 3: C2-C3-C4-O5 -63°; C3-C4-O5-H11 69° | 1.37
- 4: C2-C3-C4-O5 178°; C3-C4-O5-H11 78° | 3.56
- 5: C2-C3-C4-O5 53°; C3-C4-O5-H11 68° | 4.09

14
N#CC[C@@](O)([SiH3])C#N conformer 1, 0.00 kcal/mol
N 1.26 -3.02 -0.44
C 0.52 -2.15 -0.56
C -0.33 -0.97 -0.68
C 0.22 0.17 0.20
O 1.56 0.47 -0.12
Si -0.74 1.80 -0.11
C 0.07 -0.19 1.62
N -0.08 -0.45 2.74
H -0.33 -0.64 -1.72
H -1.35 -1.22 -0.40
H 2.11 -0.30 0.07
H -2.16 1.54 0.19
H -0.57 2.12 -1.54
H -0.19 2.84 0.76

14
N#CC[C@@](O)([SiH3])C#N conformer 2, 1.37 kcal/mol
N 2.97 0.54 0.66
C 2.00 0.65 0.05
C 0.75 0.80 -0.70
C -0.29 -0.28 -0.32
O 0.19 -1.59 -0.58
Si -0.73 -0.29 1.55
C -1.51 -0.00 -1.08
N -2.47 0.23 -1.69
H 0.97 0.72 -1.77
H 0.34 1.79 -0.51
H 0.28 -1.71 -1.53
H -1.12 1.09 1.90
H 0.46 -0.72 2.29
H -1.86 -1.22 1.72

14
N#CC[C@@](O)([SiH3])C#N conformer 3, 1.37 kcal/mol
N -2.86 -0.69 -0.54
C -1.81 -0.96 -0.13
C -0.45 -1.23 0.33
C 0.51 -0.15 -0.22
O 0.54 -0.19 -1.64
Si 0.12 1.64 0.37
C 1.86 -0.49 0.25
N 2.90 -0.73 0.69
H -0.43 -1.24 1.42
H -0.14 -2.20 -0.04
H -0.31 0.12 -1.97
H 1.26 2.48 0.00
H -1.11 2.04 -0.34
H -0.09 1.61 1.83

14
N#CC[C@@](O)([SiH3])C#N conformer 4, 3.56 kcal/mol
N 1.10 1.05 2.64
C 1.10 0.95 1.49
C 1.10 0.78 0.04
C -0.23 0.21 -0.50
O -0.14 0.13 -1.93
Si -0.69 -1.51 0.21
C -1.32 1.14 -0.21
N -2.19 1.84 0.08
H 1.91 0.10 -0.24
H 1.29 1.74 -0.44
H 0.38 -0.65 -2.16
H -0.71 -1.48 1.68
H 0.39 -2.40 -0.29
H -1.98 -1.89 -0.37